Calculated conformers of CN[C@@H]1C[C@@H](NC(=O)[C@@H]2CC[C@H](C#N)O[C@H]2N)CO1 (isolated molecules, atoms numbered as in the SMILES, hydrogens last, machine-learned potential, ±0.4 kJ/mol)

conformer	shape	energy above the lowest (kJ/mol)
1	C1-N2-C3-C4 61°; C4-C5-N6-C7 -122°; C5-N6-C7-O8 1°; N6-C7-C9-C10 173°; O15-C16-N17-H36 57°; hydrogen bond N6-H···N17 2.16 Å	0.0
2	C1-N2-C3-C4 179°; C4-C5-N6-C7 -177°; C5-N6-C7-O8 8°; N6-C7-C9-C10 171°; O15-C16-N17-H36 -55°; hydrogen bond N6-H···N17 2.11 Å	3.8
3	C1-N2-C3-C4 -174°; C4-C5-N6-C7 -164°; C5-N6-C7-O8 12°; N6-C7-C9-C10 -171°; O15-C16-N17-H36 -50°; C7 on C9 axial; C13 on C12 equatorial; N17 on C16 axial	11.8
4	C1-N2-C3-C4 60°; C4-C5-N6-C7 -85°; C5-N6-C7-O8 -6°; N6-C7-C9-C10 -108°; O15-C16-N17-H36 171°	23.8
5	C1-N2-C3-C4 178°; C4-C5-N6-C7 -168°; C5-N6-C7-O8 4°; N6-C7-C9-C10 76°; O15-C16-N17-H36 168°	23.9